## Computed electron affinities of radicals (gas phase, 298.15 K, machine-learned potential, ±2 kJ/mol)

| radical | anion | electron affinity (kJ/mol) |
| --- | --- | --- |
| COc1ccc([S])cc1 | COc1ccc([S-])cc1 | 209 |